Reaction energies, computed (isolated molecules, 298.15 K, ±0.5 to 1.1 kcal/mol):

| reaction | type | heat of reaction (kcal/mol) | ΔG (kcal/mol) |
| --- | --- | --- | --- |
| C#CC1(CC)CCCN1 + ClCl → C#CC1(CC)CC(Cl)CN1 + Cl | chlorination of a saturated carbon | -30.0 | -28.8 |
| C#CC1(CCCC2CCC(OCC)C2)CCC1 + [H][H] → C#CC(C)(CC)CCCC1CCC(OCC)C1 | opening of the four-membered ring with hydrogen | -32.9 | -25.4 |
| C#CC1(CCO)c2nsnc2CC(N(N)C(=O)O)C1C(C)C + C → C#CC1(C)c2nsnc2CC(N(N)C(=O)O)C1C(C)C + CCO | exchange of groups with methane | 2.8 | -1.7 |
| C#CC1(CNc2ccccc2C(C)=O)CN1 + ClCl → C#CC1(CNc2c(Cl)cccc2C(C)=O)CN1 + Cl | chlorination of the aromatic ring | -24.4 | -24.0 |
| C#CC1(Cl)CC(NC)(NO)CCC1(Cl)OC(F)(F)F → C#CC1(Cl)CC(NC)(NO)CC=C1OC(F)(F)F + Cl | loss of hydrogen chloride | 13.1 | 1.2 |
| C#CC1(Cl)CNOC1 → C#CC1=CNOC1 + Cl | loss of hydrogen chloride | 8.2 | -2.6 |
| C#CC1(F)CC1CO → C#CC1(F)CC1=C + O | loss of water | 21.8 | 10.4 |